## Calculated enthalpies of isomers (isolated molecules, 298.15 K)

### C9H9N5O3S (±0.8 kcal/mol)

isomer: ΔH relative to the lowest isomer listed (kcal/mol)
- CSc1nc(NO)ccc1C(=O)Oc1ncn[nH]1: 0.0
- CS[C@@H](Cc1nnon1)c1nnccc1C(=O)O: 37.7
- Cc1nnc(S(=O)(=O)c2ncccc2/C=N/O)[nH]1: 31.9

### C15H23NO2S (±0.3 kcal/mol)

- C=C[C@@]12[C@H](/C=N\O)CO[C@@H]1CCC[C@H]1CCSC[C@@H]12: 4.8
- C=C[C@@]12[C@H](/C=N/O)CO[C@@H]1CCC[C@@H]1CCSC[C@H]12: 0.0
- C=C[C@@]12[C@@H](/C=N/O)CO[C@@H]1CCC[C@H]1CCSC[C@@H]12: 1.8
- C=C[C@@]12[C@H](/C=N/O)CO[C@@H]1CCC[C@H]1CCSC[C@@H]12: 4.8

### C12H11NO2 (±0.7 kcal/mol)

- CC#C/C=N\C(=O)COc1ccccc1: 56.4
- Cc1ccc(/C(O)=C/C(=O)CC#N)cc1: 0.4
- C/C(O)=C/C(=O)Cc1ccc(C#N)cc1: 0.0
- N#C/C(O)=C/C(=O)CCc1ccccc1: 11.1
- C#C/C(O)=C/C(=O)Cc1ccc(N)cc1: 39.5
- N#CCCC(=O)/C=C(\O)c1ccccc1: 1.2
- O=C(Cc1ccncc1)Cc1ccco1: 17.9
- C#CCCC(=O)/C=C(\O)c1ccncc1: 42.2

### C6H10O3 (±0.4 kcal/mol)

- CO[C@@H](C=O)CC(C)=O: 12.2
- CC(=O)[C@@H](CO)CC=O: 0.0
- O=CC[C@@H](C=O)CCO: 9.1

### C5H6FN3O2 (±0.5 kcal/mol)

- COC(=O)n1c(C)nnc1F: 0.0
- COC(=O)c1c(F)nnn1C: 14.1

### C13H15NOSi (±0.3 kcal/mol)

- C=C[C@@H]([SiH3])OC/C=C/c1ccc(C#N)cc1: 0.0
- C=C[C@@H]([SiH3])OC/C=C\c1ccc(C#N)cc1: 2.0

### C16H22N4O2S2 (±0.3 kcal/mol)

- O/N=C/[C@@H]1Oc2nc[nH]c2[C@@H]1/C=N\[C@@H]1CCC[C@@H]2SCCC[C@H]2S1: 4.2
- O/N=C/[C@@H]1Oc2nc[nH]c2[C@@H]1/C=N/[C@H]1CCC[C@H]2SCCC[C@H]2S1: 4.8
- O/N=C/[C@@H]1Oc2nc[nH]c2[C@H]1/C=N\[C@@H]1CCC[C@H]2SCCC[C@H]2S1: 5.2
- O/N=C/[C@@H]1Oc2nc[nH]c2[C@@H]1/C=N/[C@H]1CCC[C@@H]2SCCC[C@H]2S1: 0.0

### C16H13NO (±0.3 kcal/mol)

- CO/C=C\c1cccc(-c2ccc(C#N)cc2)c1: 0.3
- CO/C=C/c1cccc(-c2ccc(C#N)cc2)c1: 0.0